Enthalpies of isomers of C13H19N7O3S, computed (isolated molecules, 298.15 K, ±4 kJ/mol):

isomer: ΔH relative to the lowest isomer listed (kJ/mol)
- C=CCN(c1ccn[nH]1)[C@H](C#N)NC(=O)[C@@]1(S(C)(=O)=O)CNCN1: 0.0
- OCN(c1cc[nH]n1)c1nnsc1[C@H](O)[C@H]1[C@H]2N[C@H]2CC[C@@H]1NO: 186.9